Distorted molecules, calculated positions (Å) and forces (eV/Å, ±0.009). Atoms in the order of the SMILES, hydrogens last

C=C(C)C/C(O)=C/C(C)=O

Energy above the relaxed shape: 1.724 eV

atom x y z Fx Fy Fz
C1 -1.379 -0.141 -2.544 2.769 2.507 3.026
C2 -0.360 0.608 -1.790 -6.753 -3.106 -4.756
C3 -0.669 1.981 -1.491 3.881 0.132 3.659
C4 0.870 -0.032 -1.557 5.108 2.123 1.010
C5 1.147 -0.348 -0.120 2.611 0.055 0.464
O6 2.468 -0.430 0.225 -1.855 -0.142 0.508
C7 0.192 -0.549 0.803 -2.000 0.196 0.860
C8 0.514 -0.838 2.204 0.697 0.426 -2.916
C9 -0.629 -1.066 3.103 2.691 2.894 3.338
O10 1.727 -0.883 2.505 -0.860 -0.301 1.237
H11 -2.392 0.237 -2.698 0.502 0.101 -0.051
H12 -1.193 -1.170 -2.737 0.113 -0.600 -0.348
H13 0.056 2.609 -1.955 0.612 0.742 -0.374
H14 -1.583 2.297 -1.718 -3.771 0.931 -1.121
H15 -0.525 2.137 -0.373 -0.127 0.062 -1.114
H16 1.044 -0.903 -2.104 -0.089 -1.454 -1.000
H17 1.818 0.675 -1.881 -2.180 -1.428 0.742
H18 2.398 -0.638 1.279 0.224 0.253 -1.508
H19 -0.865 -0.387 0.491 0.958 -0.380 0.393
H20 -0.186 -1.199 4.125 -0.549 0.217 -0.681
H21 -1.286 -0.195 3.132 0.008 -0.180 -0.190
H22 -1.130 -1.909 2.910 -1.988 -3.048 -1.174

CC#COC(C)=O

Energy above the relaxed shape: 3.160 eV

atom x y z Fx Fy Fz
C1 0.154 -0.804 3.212 -1.285 -0.910 -4.736
C2 -0.083 -0.497 1.607 3.202 -4.546 14.468
C3 -0.429 -0.004 0.670 -3.256 4.860 -10.499
O4 -0.753 0.452 -0.524 2.496 -0.675 -1.918
C5 0.319 0.227 -1.543 4.547 -1.505 -0.284
C6 -0.277 0.702 -2.981 -1.895 1.322 7.613
O7 1.583 -0.166 -1.349 -8.172 2.368 -0.435
H8 -0.057 -0.030 3.926 -0.403 0.249 -0.237
H9 -0.326 -1.775 3.316 -0.532 0.411 0.702
H10 1.147 -1.071 3.165 2.435 -0.172 0.628
H11 -1.094 0.106 -3.265 -1.401 -0.367 0.069
H12 0.453 0.541 -3.595 4.313 -0.048 -3.679
H13 -0.504 1.745 -2.593 -0.048 -0.987 -1.692

CP(C)/C=C\[C@@H]1C[C@@H]1c1ccccc1

Energy above the relaxed shape: 6.015 eV

atom x y z Fx Fy Fz
C1 1.207 -4.260 -1.241 3.576 2.752 -8.166
P2 0.391 -2.587 -1.731 0.505 -1.628 -0.567
C3 -1.333 -3.276 -1.909 -0.903 3.743 6.141
C4 0.339 -1.925 -0.081 0.888 4.863 -2.038
C5 0.587 -0.599 0.209 2.975 -0.200 -0.232
C6 1.341 0.410 -0.718 -5.721 -5.425 -2.266
C7 2.227 1.409 -0.333 -1.323 0.591 4.345
C8 0.777 1.768 -0.570 4.670 1.636 -6.251
C9 -0.035 2.268 0.356 -8.385 2.186 7.552
C10 0.201 2.965 1.590 11.177 -1.790 -6.953
C11 -0.606 3.358 2.441 -7.177 4.557 8.964
C12 -2.035 3.053 2.407 0.813 -1.477 -0.130
C13 -2.481 2.186 1.384 5.634 3.264 -0.598
C14 -1.474 2.049 0.358 0.382 -4.136 -3.861
H15 0.802 -4.577 -0.423 -2.238 -2.422 4.634
H16 1.094 -4.901 -2.254 -0.013 0.956 2.677
H17 2.332 -4.046 -1.200 -1.587 -0.456 0.387
H18 -1.619 -3.741 -0.851 0.560 0.312 -2.328
H19 -1.449 -3.887 -2.693 -0.517 -2.249 -2.780
H20 -2.045 -2.366 -1.903 1.006 -1.406 -0.582
H21 0.036 -2.488 0.676 -1.482 -2.500 3.157
H22 0.647 -0.189 1.249 -0.658 -0.820 -0.676
H23 1.288 0.095 -1.811 0.556 0.178 1.630
H24 2.662 1.370 0.630 -0.044 0.151 1.081
H25 2.896 1.540 -1.014 3.855 1.655 -4.050
H26 0.694 2.372 -1.541 -0.005 -1.177 1.087
H27 1.398 3.256 1.697 -3.009 -0.639 0.062
H28 -0.270 4.070 3.397 -0.760 -2.096 -2.682
H29 -2.662 3.275 3.262 0.060 0.323 -0.146
H30 -3.419 1.980 1.079 -3.054 -0.897 -0.166
H31 -1.747 1.317 -0.646 0.213 2.157 2.755